**Enthalpies of isomers (computed, isolated molecules, 298.15 K)**

C13H13NO2 (±3 kJ/mol):

{"isomer": "C=C(C)[C@H](O)C(=O)Cc1ccc(C#N)cc1", "relative_enthalpy_kj_per_mol": 0.0}
{"isomer": "CC#CC(=O)CCC(=O)c1ccc(N)cc1", "relative_enthalpy_kj_per_mol": 70.9}

C17H23N5O (±1.4 kJ/mol):

{"isomer": "Cc1ccc(OCc2cn[nH]n2)cc1/C(CN)=N\\C1CCCC1", "relative_enthalpy_kj_per_mol": 0.0}
{"isomer": "Cc1ccc(OCc2cn[nH]n2)cc1/C(CN)=N/C1CCCC1", "relative_enthalpy_kj_per_mol": 21.9}

C13H24N2O3S3 (±1.3 kJ/mol):

{"isomer": "CCO[C@H]1CC[C@]23CCC[C@H]2SCN(C)[C@@]3(S(N)(=O)=O)S1", "relative_enthalpy_kj_per_mol": 0.0}
{"isomer": "CCO[C@H]1CC[C@]23CCC[C@@H]2SCN(C)[C@]3(S(N)(=O)=O)S1", "relative_enthalpy_kj_per_mol": 0.4}
{"isomer": "CCO[C@H]1CC[C@]23CCC[C@H]2SCN(C)[C@]3(S(N)(=O)=O)S1", "relative_enthalpy_kj_per_mol": 1.9}
{"isomer": "CCO[C@H]1CC[C@]23CCC[C@@H]2SCN(C)[C@@]3(S(N)(=O)=O)S1", "relative_enthalpy_kj_per_mol": 95.6}